# Conformers, computed (isolated molecules, atoms numbered as in the SMILES, hydrogens last, machine-learned potential, ±0.4 kJ/mol)

## O/N=C/c1c2cnccc2nc2c(NO)nncc12

conformer	shape	ΔE (kJ/mol)
1	H20-O1-N2-C3 -178°; N2-C3-C4-C5 -143°; C12-C13-N14-O15 -167°; C13-N14-O15-H26 -10°; hydrogen bond O15-H···N16 1.93 Å	0.0
2	H20-O1-N2-C3 178°; N2-C3-C4-C5 -39°; C12-C13-N14-O15 -166°; C13-N14-O15-H26 -11°; hydrogen bond O15-H···N16 1.94 Å	0.1
3	H20-O1-N2-C3 -178°; N2-C3-C4-C5 39°; C12-C13-N14-O15 53°; C13-N14-O15-H26 -77°; hydrogen bond O15-H···N11 2.11 Å	11.4

## O/N=C\c1c2cnccc2nc2c(NO)nncc12

conformer	shape	ΔE (kJ/mol)
1	H20-O1-N2-C3 -179°; N2-C3-C4-C5 -67°; C12-C13-N14-O15 167°; C13-N14-O15-H26 10°; hydrogen bond O15-H···N16 1.94 Å	0.0
2	H20-O1-N2-C3 180°; N2-C3-C4-C5 -118°; C12-C13-N14-O15 -167°; C13-N14-O15-H26 -10°; hydrogen bond O15-H···N16 1.93 Å	0.1

## O/N=C/c1c[nH]c(/N=C/[C@H]2CNCOC2)n1

conformer	shape	ΔE (kJ/mol)
1	H17-O1-N2-C3 -180°; N2-C3-C4-C5 0°; N6-C7-N8-C9 178°; N8-C9-C10-C11 -9°; C9 on C10 equatorial	0.0
2	H17-O1-N2-C3 -180°; N2-C3-C4-C5 2°; N6-C7-N8-C9 -179°; N8-C9-C10-C11 120°; C9 on C10 equatorial	0.0
3	H17-O1-N2-C3 -180°; N2-C3-C4-C5 -180°; N6-C7-N8-C9 -178°; N8-C9-C10-C11 -113°; C9 on C10 equatorial	6.7
4	H17-O1-N2-C3 -180°; N2-C3-C4-C5 -180°; N6-C7-N8-C9 -179°; N8-C9-C10-C11 120°; C9 on C10 equatorial	7.3